## Calculated conformers of CN[C@H]1C[C@@H](C(=O)O)c2ncncc2[C@@H]1CCO (gas phase, atoms numbered as in the SMILES, hydrogens last, ±0.4 kJ/mol)

conformer: shape | ΔE (kJ/mol)
- 1: C1-N2-C3-C4 77°; C4-C5-C6-O7 -117°; C5-C6-O8-H27 179°; C14-C15-C16-C17 -176°; C15-C16-C17-O18 -53°; hydrogen bond O18-H···N2 1.99 Å | 0.00
- 2: C1-N2-C3-C4 63°; C4-C5-C6-O7 -120°; C5-C6-O8-H27 179°; C14-C15-C16-C17 162°; C15-C16-C17-O18 71°; hydrogen bond O18-H···N2 1.84 Å | 1.12
- 3: C1-N2-C3-C4 74°; C4-C5-C6-O7 -23°; C5-C6-O8-H27 -12°; C14-C15-C16-C17 -42°; C15-C16-C17-O18 -53°; hydrogen bond O8-H···N10 1.73 Å | 3.12
- 4: C1-N2-C3-C4 79°; C4-C5-C6-O7 -31°; C5-C6-O8-H27 -11°; C14-C15-C16-C17 -178°; C15-C16-C17-O18 -56°; hydrogen bond N2-H···O18 2.16 Å; hydrogen bond O8-H···N10 1.72 Å | 4.64
- 5: C1-N2-C3-C4 -61°; C4-C5-C6-O7 -104°; C5-C6-O8-H27 -179°; C14-C15-C16-C17 -71°; C15-C16-C17-O18 -79°; hydrogen bond O18-H···N2 1.97 Å | 9.95